House cut from silicon, H62Si78, heated, 1.5 ps at each temperature, computed:

temperature (K),bonds left from before heating,pieces,outcome
300,100%,1,holds its shape
700,100%,1,holds its shape
1100,100%,1,holds its shape
1600,100%,1,holds its shape
2200,100%,1,holds its shape